## Acidities, computed (isolated molecules, 298.15 K, machine-learned potential, ±0.5 kcal/mol)

### CC(C)c1cc(Cl)[nH]n1

{"ion_formed": "CC(C)c1cc(Cl)[n-]n1", "atom": "N", "deprotonation_enthalpy_kcal_per_mol": 343.5}

### C=CCC(=O)SC

{"ion_formed": "C=C[CH-]C(=O)SC", "atom": "C", "deprotonation_enthalpy_kcal_per_mol": 347.9}

### CC(S)=C=O

{"ion_formed": "CC([S-])=C=O", "atom": "S", "deprotonation_enthalpy_kcal_per_mol": 342.5}

### Cc1ccc(-c2cc(CO)no2)cc1

{"ion_formed": "Cc1ccc(-c2cc(C[O-])no2)cc1", "atom": "O", "deprotonation_enthalpy_kcal_per_mol": 365.6}

### COCOC(=O)C(C)N

{"ion_formed": "COCOC(=O)[C-](C)N", "atom": "C", "deprotonation_enthalpy_kcal_per_mol": 369.4}
{"ion_formed": "COCOC(=O)C(C)[NH-]", "atom": "N", "deprotonation_enthalpy_kcal_per_mol": 382.1}